# Geometry and vibrations, calculated (gas phase, Å, at the energy minimum)

## C[C@H](CCO)c1nnc[nH]1, C6H11N3O

Vibrational wavenumbers, cm⁻¹: 47, 107, 132, 168, 219, 253, 270, 295, 400, 471, 544, 561, 618, 634, 679, 753, 836, 841, 867, 966, 969, 1007, 1018, 1043, 1086, 1101, 1108, 1127, 1150, 1213, 1247, 1270, 1331, 1354, 1368, 1384, 1416, 1419, 1444, 1449, 1482, 1505, 1513, 1514, 1534, 1584, 3016, 3025, 3027, 3072, 3083, 3095, 3104, 3126, 3279, 3671, 3705
Zero-point energy: 112.2 kcal/mol
Entropy at 298.15 K (vibrations below 60 cm^-1 counted as 60): 401.6 J/(mol K)
Rotational constants (GHz): 1.864, 1.176, 0.831

21
C[C@H](CCO)c1nnc[nH]1 C6H11N3O
N 2.27 -1.50 -1.10
H 0.32 0.44 1.67
C -0.33 0.10 0.86
H 1.95 1.52 0.18
H -2.18 -1.03 0.67
O 1.42 2.33 0.19
N 0.12 -1.81 -0.76
C 1.24 -2.24 -1.42
H -1.59 1.06 -0.61
H -1.27 2.02 0.84
C 0.30 2.08 -0.64
H -1.16 -1.54 2.02
H -0.07 3.04 -0.98
H 0.59 1.50 -1.52
N 1.82 -0.56 -0.20
C -1.50 -0.68 1.45
H -0.80 -2.20 -0.79
C 0.54 -0.75 -0.00
H -2.08 -0.04 2.11
C -0.82 1.34 0.11
H 1.24 -3.07 -2.09

## NC[C@H]1N[C@H]1S, C3H8N2S

Vibrational wavenumbers, cm⁻¹: 77, 192, 210, 242, 271, 334, 457, 526, 696, 791, 858, 902, 913, 954, 981, 1033, 1090, 1136, 1159, 1189, 1243, 1258, 1326, 1352, 1406, 1478, 1510, 1660, 2694, 3033, 3085, 3146, 3164, 3501, 3537, 3588
Zero-point energy: 72.9 kcal/mol
Entropy at 298.15 K (vibrations below 60 cm^-1 counted as 60): 348.0 J/(mol K)
Rotational constants (GHz): 4.041, 2.218, 1.618

14
NC[C@H]1N[C@H]1S C3H8N2S
H -0.38 -1.09 -1.36
S -0.33 -0.05 2.28
H -0.91 1.83 -0.21
H 0.83 -2.51 0.07
H 1.38 0.66 -1.57
H -1.23 -1.79 0.83
C 0.70 0.71 -0.72
N -0.38 1.64 -1.04
H -1.60 0.38 2.22
C -0.41 -1.08 0.82
N 0.90 -1.55 0.37
C 0.12 -0.66 -0.50
H 0.01 2.52 -1.35
H 1.29 0.98 0.16

## C[Si](C)(C)C[C@H](Cl)CO, C6H15ClOSi

Vibrational wavenumbers, cm⁻¹: 38, 64, 95, 141, 155, 160, 171, 178, 193, 201, 219, 230, 252, 328, 377, 398, 507, 608, 620, 678, 691, 703, 710, 723, 775, 812, 865, 872, 882, 968, 1055, 1070, 1111, 1166, 1207, 1231, 1289, 1289, 1297, 1307, 1338, 1390, 1430, 1444, 1458, 1461, 1462, 1470, 1473, 1479, 1501, 3006, 3017, 3025, 3026, 3030, 3059, 3090, 3104, 3106, 3107, 3108, 3111, 3112, 3130, 3809
Zero-point energy: 126.4 kcal/mol
Entropy at 298.15 K (vibrations below 60 cm^-1 counted as 60): 479.9 J/(mol K)
Rotational constants (GHz): 1.878, 0.618, 0.556

24
C[Si](C)(C)C[C@H](Cl)CO C6H15ClOSi
H -1.92 -0.92 2.46
H -0.23 -0.99 2.98
C -0.18 -0.87 -0.25
H 0.97 2.21 2.05
H 1.76 -0.24 -0.99
H 1.67 -0.75 -3.80
H -2.08 2.37 1.24
C 1.10 1.45 1.28
H 0.03 -2.03 -2.73
Cl 0.21 0.82 -2.37
C -1.85 1.66 0.45
H -2.76 1.10 0.23
Si -0.49 0.50 1.01
H 0.23 -1.73 0.30
C -1.01 -0.33 2.60
H 1.42 1.96 0.36
H -1.22 0.41 3.38
C 0.80 -0.57 -1.37
H 1.37 -2.59 -1.71
C 1.00 -1.75 -2.30
O 1.96 -1.51 -3.30
H -1.56 2.21 -0.44
H -1.13 -1.20 -0.68
H 1.91 0.79 1.60

## SC[C@](Br)(c1ccncc1)c1cccs1, C11H10BrNS2

Vibrational wavenumbers, cm⁻¹: 28, 48, 74, 90, 98, 143, 148, 191, 235, 250, 267, 270, 301, 323, 388, 455, 503, 566, 594, 605, 659, 675, 713, 722, 738, 763, 767, 814, 838, 860, 860, 880, 888, 917, 983, 1005, 1009, 1011, 1049, 1082, 1096, 1101, 1115, 1196, 1214, 1246, 1248, 1263, 1287, 1306, 1360, 1391, 1440, 1465, 1474, 1528, 1571, 1600, 1638, 2708, 3085, 3145, 3176, 3178, 3208, 3213, 3219, 3232, 3254
Zero-point energy: 114.0 kcal/mol
Entropy at 298.15 K (vibrations below 60 cm^-1 counted as 60): 508.6 J/(mol K)
Rotational constants (GHz): 0.447, 0.333, 0.300

25
SC[C@](Br)(c1ccncc1)c1cccs1 C11H10BrNS2
H 0.73 -0.67 1.45
C -0.03 0.06 1.64
H 1.98 -0.67 -2.18
C -0.43 0.29 -0.84
S 1.99 1.75 -0.63
H 0.27 0.05 3.77
C 0.41 1.42 -1.45
H -2.33 2.05 0.17
C -1.90 1.93 2.26
H 2.43 -3.25 -2.20
C -1.72 1.58 0.93
H -0.18 2.33 -1.45
C 0.18 -1.07 -1.03
H 0.56 -4.57 -0.91
H 1.48 2.32 0.47
Br -2.10 0.30 -1.93
C 1.32 -1.40 -1.71
C 0.62 -3.50 -1.06
N -1.21 1.39 3.27
C -0.77 0.62 0.60
H -2.64 2.67 2.53
C -0.29 0.48 2.94
S -0.59 -2.48 -0.42
C 1.58 -2.80 -1.73
H 0.65 1.18 -2.49

## COCNc1cccc(C#N)c1, C9H10N2O

Vibrational wavenumbers, cm⁻¹: 37, 62, 109, 142, 145, 179, 204, 278, 305, 350, 390, 432, 464, 480, 547, 571, 627, 673, 699, 736, 802, 878, 907, 912, 948, 994, 1010, 1068, 1114, 1131, 1172, 1183, 1186, 1196, 1230, 1291, 1329, 1353, 1361, 1421, 1442, 1477, 1497, 1506, 1521, 1530, 1547, 1634, 1659, 2280, 3006, 3020, 3081, 3084, 3152, 3186, 3196, 3214, 3222, 3652
Zero-point energy: 111.3 kcal/mol
Entropy at 298.15 K (vibrations below 60 cm^-1 counted as 60): 441.6 J/(mol K)
Rotational constants (GHz): 2.418, 0.449, 0.403

22
COCNc1cccc(C#N)c1 C9H10N2O
H -0.51 -1.40 -2.66
C 1.56 0.19 0.83
C 0.99 2.51 1.31
C -0.66 1.00 0.38
H -1.65 0.84 -0.01
C 3.26 1.68 1.76
C -1.55 -1.72 -2.54
H 2.30 -0.60 0.83
C 0.27 -0.05 0.38
H -1.60 -2.81 -2.57
H -1.02 3.06 0.85
H 1.29 3.48 1.67
C 1.92 1.46 1.29
C -1.44 -1.72 -0.20
H 0.61 -2.03 0.05
H -2.03 -1.37 0.65
C -0.29 2.26 0.85
O -2.10 -1.22 -1.33
H -1.45 -2.82 -0.21
N -0.07 -1.30 -0.09
H -2.15 -1.31 -3.35
N 4.34 1.85 2.13

## CC(=O)N[C@H]1CCC=C[C@H]1Oc1ccccc1, C14H17NO2

Vibrational wavenumbers, cm⁻¹: 26, 46, 59, 72, 77, 101, 111, 168, 210, 219, 243, 286, 320, 369, 383, 422, 453, 474, 501, 516, 518, 568, 608, 620, 640, 672, 706, 718, 751, 765, 838, 844, 861, 906, 909, 950, 971, 983, 994, 998, 998, 1012, 1014, 1034, 1048, 1061, 1079, 1091, 1109, 1131, 1162, 1170, 1173, 1200, 1234, 1264, 1271, 1281, 1324, 1331, 1341, 1358, 1375, 1380, 1396, 1399, 1414, 1431, 1479, 1484, 1489, 1494, 1501, 1530, 1550, 1634, 1648, 1706, 1739, 3021, 3034, 3051, 3069, 3074, 3095, 3100, 3127, 3161, 3162, 3182, 3184, 3188, 3202, 3210, 3216, 3633
Zero-point energy: 180.0 kcal/mol
Entropy at 298.15 K (vibrations below 60 cm^-1 counted as 60): 528.9 J/(mol K)
Rotational constants (GHz): 0.704, 0.370, 0.281

34
CC(=O)N[C@H]1CCC=C[C@H]1Oc1ccccc1 C14H17NO2
C -1.14 0.75 -0.31
H 1.61 -0.59 4.59
C 0.31 0.36 1.61
H -0.50 1.62 -0.42
C 0.41 -0.27 2.85
C -1.98 -1.27 -1.53
C 2.83 -0.95 -1.42
H 3.21 -0.57 -0.47
H -2.80 2.04 0.37
H -4.56 0.97 -0.88
H -4.13 -1.33 -1.66
H 1.32 1.63 0.18
C 1.55 -0.23 -1.74
C 1.35 1.15 1.14
C -0.88 -0.22 -1.46
C -3.55 0.59 -0.94
C -3.32 -0.61 -1.81
C 2.49 1.31 1.94
H -0.87 0.36 -2.38
C -2.57 1.19 -0.26
O 1.54 0.86 -2.30
H -1.74 -2.00 -2.30
C 2.60 0.70 3.17
H 3.57 -0.74 -2.19
H -3.37 -0.32 -2.86
H 3.48 0.83 3.77
N 0.41 -0.85 -1.35
C 1.55 -0.10 3.63
H -2.02 -1.80 -0.57
H 3.29 1.93 1.57
H -0.42 -0.88 3.19
O -0.86 0.11 0.94
H 2.69 -2.03 -1.32
H 0.49 -1.66 -0.76